Electron affinities of radicals, calculated (gas phase, 298.15 K, ±2 kJ/mol)

| radical | anion | electron affinity (kJ/mol) |
| --- | --- | --- |
| [CH2]C(=O)Oc1cccnc1N=[N+]=[N-] | [CH2-]C(=O)Oc1cccnc1N=[N+]=[N-] | 220.0 |
| [CH2]C(=O)Oc1cccnc1ON=O | [CH2-]C(=O)Oc1cccnc1ON=O | 240.1 |
| [CH2]C(=O)Oc1cccnc1OO | [CH2-]C(=O)Oc1cccnc1OO | 248.9 |
| CC(=O)Oc1cccnc1O[O] | CC(=O)Oc1cccnc1O[O-] | 214.8 |
| [CH2]C(=O)Oc1cccnc1P(C)(C)=O | [CH2-]C(=O)Oc1cccnc1P(C)(C)=O | 239.8 |